Calculated positions (bohr) and forces (hartree/bohr, ±0.00018), distorted molecules. Atoms in the order of the SMILES, hydrogens last

C=CC/C(COC(C)=O)=N/C

Energy above the relaxed shape: 0.0789 hartree

{"atoms": ["C", "C", "C", "C", "C", "O", "C", "C", "O", "N", "C", "H", "H", "H", "H", "H", "H", "H", "H", "H", "H", "H", "H", "H"],
 "positions": [[6.806, -0.477, 0.576], [5.384, -0.291, -1.227], [3.026, 1.669, -1.165], [0.581, 0.129, -1.716], [-0.067, -1.597, 0.548], [-2.421, -1.286, 1.645], [-2.665, 0.892, 2.875], [-5.277, 1.16, 3.917], [-1.075, 2.357, 3.335], [-0.664, 0.488, -3.52], [-3.06, -1.011, -3.998], [6.61, 0.393, 2.327], [8.441, -1.775, 0.379], [5.628, -1.101, -3.046], [3.355, 2.945, -2.843], [3.038, 2.637, 0.45], [-0.079, -3.574, -0.125], [1.338, -1.53, 2.016], [-5.592, 2.879, 4.936], [-6.769, 1.239, 2.255], [-6.063, -0.579, 4.912], [-4.485, 0.266, -3.53], [-3.156, -2.663, -2.95], [-3.269, -1.251, -5.876]],
 "forces": [[0.1275, -0.0565, 0.0934], [-0.1446, 0.0697, -0.1107], [0.0266, -0.069, -0.1092], [0.0916, 0.0027, 0.1577], [0.0261, -0.0382, -0.0239], [-0.0203, 0.0066, -0.0078], [-0.0618, -0.0252, 0.026], [-0.0649, -0.0289, -0.0366], [0.0528, 0.0356, -0.0023], [-0.0995, 0.0034, -0.1389], [0.0495, 0.0484, 0.038], [-0.0058, 0.0164, 0.0265], [-0.0078, 0.0105, 0.007], [0.0044, -0.0121, -0.0099], [-0.0066, -0.0101, 0.0193], [-0.0057, 0.0357, 0.0672], [0.0011, 0.007, 0.0017], [0.0099, 0.0063, 0.0019], [0.0062, 0.0045, 0.01], [0.0329, 0.0008, 0.0252], [0.0206, 0.0231, -0.0059], [-0.0295, 0.0167, 0.0157], [-0.0043, -0.0322, 0.0184], [0.0016, -0.0154, -0.0628]]}

N[C@H](F)Cl

Energy above the relaxed shape: 0.0219 hartree

{"atoms": ["N", "C", "F", "Cl", "H", "H", "H"],
 "positions": [[0.947, -1.168, 0.586], [-0.266, 0.671, -0.719], [-1.182, 2.418, 0.903], [-2.803, -0.633, -2.017], [2.612, -0.42, 1.404], [0.141, -1.98, 2.113], [1.035, 1.324, -2.102]],
 "forces": [[0.0894, -0.0271, 0.049], [0.0035, -0.0045, 0.0243], [0.0004, 0.0403, 0.007], [-0.0561, -0.0231, -0.0415], [-0.0218, -0.0111, -0.0201], [-0.0195, 0.0028, -0.0082], [0.004, 0.0227, -0.0106]]}

O=C(O)c1cc([N+](=O)[O-])n[nH]1

Energy above the relaxed shape: 0.0069 hartree

{"atoms": ["O", "C", "O", "C", "C", "C", "N", "O", "O", "N", "N", "H", "H", "H"],
 "positions": [[-2.29, -4.717, 2.533], [-2.224, -2.454, 2.52], [-3.608, -0.876, 3.906], [-0.627, -1.011, 0.658], [-0.151, 1.469, 0.186], [1.592, 1.388, -1.726], [2.717, 3.51, -3.011], [2.016, 5.608, -2.136], [4.248, 3.226, -4.648], [2.34, -0.884, -2.381], [0.907, -2.341, -0.943], [-4.63, -1.91, 5.002], [-1.043, 3.112, 1.065], [0.954, -4.248, -0.945]],
 "forces": [[-0.001, -0.0056, 0.008], [0.0102, 0.021, -0.032], [-0.0001, -0.0042, 0.0056], [0.0013, -0.0296, 0.0102], [-0.0285, 0.0296, 0.0208], [0.0241, 0.0125, -0.0211], [-0.0171, 0.0415, 0.0356], [0.0065, -0.0227, -0.0137], [0.0101, -0.0082, -0.0159], [-0.0066, -0.0174, -0.0059], [-0.0104, -0.0089, 0.0173], [-0.0027, -0.0001, 0.0029], [0.0076, -0.0099, -0.0066], [0.0062, 0.0021, -0.0052]]}

COC[C@H]1C(=O)NC(=O)[C@@H]1c1ccc(F)cc1

Energy above the relaxed shape: 0.0376 hartree

{"atoms": ["C", "O", "C", "C", "C", "O", "N", "C", "O", "C", "C", "C", "C", "C", "F", "C", "C", "H", "H", "H", "H", "H", "H", "H", "H", "H", "H", "H", "H"],
 "positions": [[1.306, -7.328, 0.894], [0.651, -4.816, 1.504], [-1.11, -3.813, -0.223], [-1.711, -1.45, 1.049], [-3.457, -1.558, 3.216], [-5.089, -3.075, 3.674], [-2.644, 0.328, 4.828], [-0.663, 1.773, 3.907], [0.223, 3.583, 4.957], [0.171, 0.584, 1.419], [0.798, 2.444, -0.626], [-0.693, 4.579, -1.034], [-0.166, 6.24, -2.996], [1.876, 5.727, -4.549], [2.397, 7.326, -6.449], [3.4, 3.637, -4.202], [2.844, 2.002, -2.221], [2.125, -7.443, -1.0], [2.695, -7.947, 2.272], [-0.349, -8.562, 0.984], [-2.75, -5.064, -0.395], [-0.246, -3.595, -2.093], [-3.25, -0.426, -0.604], [-3.414, 0.621, 6.545], [1.853, -0.518, 1.888], [-2.269, 4.979, 0.207], [-1.292, 7.908, -3.322], [4.985, 3.317, -5.448], [4.029, 0.365, -1.907]],
 "forces": [[0.0026, -0.0009, 0.0024], [0.0108, -0.0218, -0.0026], [0.0179, -0.0208, 0.009], [-0.1012, 0.0617, -0.1048], [0.0148, -0.013, 0.0272], [-0.0049, 0.0017, -0.0041], [-0.0044, 0.0064, 0.0041], [0.0011, 0.0006, 0.0031], [-0.0001, 0.0012, -0.0004], [0.0287, -0.0023, 0.0229], [-0.005, -0.0041, -0.0038], [-0.0008, -0.0003, 0.001], [0.0008, -0.0003, -0.0003], [-0.0004, 0.0005, 0.0], [-0.0001, -0.0004, 0.0004], [0.0005, 0.0001, -0.0001], [0.0003, -0.0006, 0.0001], [0.0001, 0.0, -0.0002], [0.0, -0.0008, -0.0004], [0.0001, 0.0002, 0.0], [-0.0014, 0.0035, 0.0013], [-0.0011, 0.0038, 0.0008], [0.0337, -0.0245, 0.0417], [-0.0012, 0.0019, -0.0013], [0.0097, 0.0083, 0.0037], [0.0, -0.0002, -0.0001], [-0.0002, 0.0002, 0.0001], [-0.0003, 0.0, 0.0003], [0.0, -0.0001, 0.0]]}